Electron affinities of radicals (calculated, isolated molecules, 298.15 K, from a machine-learned potential, ±0.5 kcal/mol)

radical,anion,electron affinity (kcal/mol)
COc1cccc([N]C(C)=O)c1,COc1cccc([N-]C(C)=O)c1,61.9
[CH2]C(=O)Nc1cccc(OC)c1,[CH2-]C(=O)Nc1cccc(OC)c1,45.7
[CH2]S(=O)(=O)c1cccc(-c2ccccc2)c1,[CH2-]S(=O)(=O)c1cccc(-c2ccccc2)c1,56.0
[CH2]S(=O)(=O)c1cccc(C2CC2)c1,[CH2-]S(=O)(=O)c1cccc(C2CC2)c1,54.2
[CH2]S(=O)(=O)c1cccc(N)c1,[CH2-]S(=O)(=O)c1cccc(N)c1,53.0
CS(=O)(=O)c1cccc([NH])c1,CS(=O)(=O)c1cccc([NH-])c1,52.7
[CH2]S(=O)(=O)c1cccc(S(C)(=O)=O)c1,[CH2-]S(=O)(=O)c1cccc(S(C)(=O)=O)c1,63.4
[CH2]S(=O)(=O)c1cccc(S)c1,[CH2-]S(=O)(=O)c1cccc(S)c1,57.8
CS(=O)(=O)c1cccc([S])c1,CS(=O)(=O)c1cccc([S-])c1,66.9
[CH2]S(=O)(=O)c1cccc([N+](=O)[O-])c1,[CH2-]S(=O)(=O)c1cccc([N+](=O)[O-])c1,64.7
CSc1cccc([S])c1,CSc1cccc([S-])c1,57.1